Calculated bond lengths and angles (isolated molecules, atoms numbered as in the SMILES, hydrogens last)

C(CCC1CC1)CC1CC1:

| bond | length (Å) |
| --- | --- |
| C1-C2 | 1.521 |
| C2-C3 | 1.523 |
| C3-C4 | 1.505 |
| C4-C5 | 1.502 |
| C5-C6 | 1.506 |
| C1-C7 | 1.523 |
| C7-C8 | 1.505 |
| C8-C9 | 1.502 |
| C9-C10 | 1.506 |
| C6-C4 | 1.500 |
| C10-C8 | 1.500 |

| angle | value (degrees) |
| --- | --- |
| C2-C1-C7 | 113.0 |
| C1-C2-C3 | 113.1 |
| C2-C3-C4 | 112.8 |
| C3-C4-C5 | 119.0 |
| C3-C4-C6 | 119.9 |
| C5-C4-C6 | 60.2 |
| C4-C5-C6 | 59.8 |
| C5-C6-C4 | 59.9 |
| C1-C7-C8 | 112.9 |
| C7-C8-C9 | 119.0 |
| C7-C8-C10 | 119.8 |
| C9-C8-C10 | 60.2 |
| C8-C9-C10 | 59.8 |
| C9-C10-C8 | 59.9 |

CC(=O)CCCCC1CC1:

| bond | length (Å) |
| --- | --- |
| C1-C2 | 1.508 |
| C2=O3 | 1.211 |
| C2-C4 | 1.513 |
| C4-C5 | 1.517 |
| C5-C6 | 1.521 |
| C6-C7 | 1.523 |
| C7-C8 | 1.505 |
| C8-C9 | 1.502 |
| C9-C10 | 1.506 |
| C10-C8 | 1.500 |

| angle | value (degrees) |
| --- | --- |
| C1-C2-O3 | 121.7 |
| C1-C2-C4 | 116.3 |
| O3-C2-C4 | 122.0 |
| C2-C4-C5 | 113.9 |
| C4-C5-C6 | 112.4 |
| C5-C6-C7 | 112.7 |
| C6-C7-C8 | 112.8 |
| C7-C8-C9 | 119.2 |
| C7-C8-C10 | 119.8 |
| C9-C8-C10 | 60.2 |
| C8-C9-C10 | 59.8 |
| C9-C10-C8 | 60.0 |

CC(=O)CCCCCc1ccccc1:

| bond | length (Å) |
| --- | --- |
| C1-C2 | 1.506 |
| C2=O3 | 1.212 |
| C2-C4 | 1.516 |
| C4-C5 | 1.525 |
| C5-C6 | 1.528 |
| C6-C7 | 1.526 |
| C7-C8 | 1.530 |
| C8-C9 | 1.504 |
| C9:C10 | 1.396 |
| C10:C11 | 1.391 |
| C11:C12 | 1.391 |
| C12:C13 | 1.391 |
| C13:C14 | 1.391 |
| C14:C9 | 1.395 |

| angle | value (degrees) |
| --- | --- |
| C1-C2-O3 | 121.7 |
| C1-C2-C4 | 116.4 |
| O3-C2-C4 | 121.9 |
| C2-C4-C5 | 114.8 |
| C4-C5-C6 | 113.1 |
| C5-C6-C7 | 115.2 |
| C6-C7-C8 | 113.6 |
| C7-C8-C9 | 111.5 |
| C8-C9-C10 | 120.3 |
| C8-C9-C14 | 121.0 |
| C10-C9-C14 | 118.6 |
| C9-C10-C11 | 120.6 |
| C10-C11-C12 | 120.3 |
| C11-C12-C13 | 119.6 |